Electron affinities of radicals (computed, isolated molecules, 298.15 K, machine-learned potential, ±1.8 kJ/mol)

radical          anion             electron affinity (kJ/mol)
CN(C)[N]C(N)=S   CN(C)[N-]C(N)=S   209
CN(C)NC([NH])=S  CN(C)NC([NH-])=S  264